## Conformers, calculated (isolated molecules, atoms numbered as in the SMILES, hydrogens last, ±0.1 kcal/mol)

### C#Cc1cc(C=O)cc(Cc2ccccc2)c1

conformer: shape | ΔE (kcal/mol)
1: C4-C5-C6-O7 179°; C8-C9-C10-C11 125°; C9-C10-C11-C12 -59° | 0.00
2: C4-C5-C6-O7 -180°; C8-C9-C10-C11 -112°; C9-C10-C11-C12 67° | 0.04
3: C4-C5-C6-O7 -1°; C8-C9-C10-C11 38°; C9-C10-C11-C12 -106° | 0.20
4: C4-C5-C6-O7 -1°; C8-C9-C10-C11 58°; C9-C10-C11-C12 63° | 0.22
5: C4-C5-C6-O7 -179°; C8-C9-C10-C11 70°; C9-C10-C11-C12 -105° | 0.29

### CC(=O)Nc1ccccc1NC(=O)NC1COCOC1

1: C1-C2-N4-C5 -172°; C2-N4-C5-C6 132°; C9-C10-N11-C12 24°; C10-N11-C12-O13 11°; N11-C12-N14-C15 -170°; N14 on C15 equatorial; hydrogen bond N11-H···O3 1.79 Å | 0.00
2: C1-C2-N4-C5 -179°; C2-N4-C5-C6 11°; C9-C10-N11-C12 -94°; C10-N11-C12-O13 167°; N11-C12-N14-C15 -176°; N14 on C15 equatorial | 0.62
3: C1-C2-N4-C5 -176°; C2-N4-C5-C6 34°; C9-C10-N11-C12 127°; C10-N11-C12-O13 12°; N11-C12-N14-C15 -170°; N14 on C15 equatorial; hydrogen bond N4-H···O13 1.86 Å | 0.79
4: C1-C2-N4-C5 -176°; C2-N4-C5-C6 33°; C9-C10-N11-C12 126°; C10-N11-C12-O13 13°; N11-C12-N14-C15 -174°; N14 on C15 equatorial; hydrogen bond N4-H···O13 1.86 Å | 1.61
5: C1-C2-N4-C5 -177°; C2-N4-C5-C6 128°; C9-C10-N11-C12 77°; C10-N11-C12-O13 166°; N11-C12-N14-C15 177°; N14 on C15 equatorial; hydrogen bond N11-H···O3 1.97 Å | 1.91

### CS(=O)(=O)[C@@H]1c2c[nH]cc2[C@@H](Cl)[C@@]1(O)S(C)(=O)=O

1: C1-S2-C5-C6 -156°; C11-C13-O14-H27 -151°; C11-C13-S15-C16 -48°; hydrogen bond O14-H···O3 1.81 Å | 0.00
2: C1-S2-C5-C6 -176°; C11-C13-O14-H27 82°; C11-C13-S15-C16 34°; hydrogen bond O14-H···O17 2.09 Å | 1.64
3: C1-S2-C5-C6 -163°; C11-C13-O14-H27 -64°; C11-C13-S15-C16 -80°; hydrogen bond O14-H···O4 1.91 Å | 1.99
4: C1-S2-C5-C6 -37°; C11-C13-O14-H27 -61°; C11-C13-S15-C16 -87°; hydrogen bond O14-H···O3 2.04 Å | 5.28
5: C1-S2-C5-C6 -164°; C11-C13-O14-H27 -61°; C11-C13-S15-C16 48°; hydrogen bond O14-H···O4 1.97 Å | 5.35

### CS(=O)(=O)[C@@H]1c2c[nH]cc2[C@@H](Cl)[C@]1(O)S(C)(=O)=O

1: C1-S2-C5-C6 57°; C11-C13-O14-H27 -46°; C11-C13-S15-C16 178° | 0.00
2: C1-S2-C5-C6 178°; C11-C13-O14-H27 -56°; C11-C13-S15-C16 -61° | 1.35
3: C1-S2-C5-C6 -152°; C11-C13-O14-H27 -77°; C11-C13-S15-C16 -26°; hydrogen bond O14-H···O17 2.05 Å | 2.30
4: C1-S2-C5-C6 47°; C11-C13-O14-H27 27°; C11-C13-S15-C16 157° | 2.86
5: C1-S2-C5-C6 54°; C11-C13-O14-H27 169°; C11-C13-S15-C16 60°; hydrogen bond O14-H···O3 2.25 Å | 3.17

### CS(=O)(=O)[C@@H]1c2c[nH]cc2[C@H](Cl)[C@]1(O)S(C)(=O)=O

1: C1-S2-C5-C6 63°; C11-C13-O14-H27 -65°; C11-C13-S15-C16 170°; hydrogen bond O14-H···O17 2.29 Å | 0.00
2: C1-S2-C5-C6 62°; C11-C13-O14-H27 -173°; C11-C13-S15-C16 48°; hydrogen bond O14-H···O17 2.18 Å | 2.79
3: C1-S2-C5-C6 66°; C11-C13-O14-H27 57°; C11-C13-S15-C16 167° | 3.37
4: C1-S2-C5-C6 -150°; C11-C13-O14-H27 -78°; C11-C13-S15-C16 -50°; hydrogen bond O14-H···O18 2.03 Å | 3.48
5: C1-S2-C5-C6 -179°; C11-C13-O14-H27 -75°; C11-C13-S15-C16 -53°; hydrogen bond O14-H···O18 2.28 Å | 3.59

### COC(=O)[C@@H]1[C@H](C(C)=O)[C@@H]2[C@H](P(C)C)C[C@@H]2N1C(=O)O

1: C1-O2-C3-O4 -4°; O2-C3-C5-C6 -66°; C5-C6-C7-C8 57°; C10-C11-P12-C13 -156°; C16-N17-C18-O19 -174° | 0.00
2: C1-O2-C3-O4 -6°; O2-C3-C5-C6 -116°; C5-C6-C7-C8 -178°; C10-C11-P12-C13 119°; C16-N17-C18-O19 -169° | 2.51
3: C1-O2-C3-O4 2°; O2-C3-C5-C6 114°; C5-C6-C7-C8 127°; C10-C11-P12-C13 132°; C16-N17-C18-O19 168° | 4.07
4: C1-O2-C3-O4 2°; O2-C3-C5-C6 120°; C5-C6-C7-C8 135°; C10-C11-P12-C13 -177°; C16-N17-C18-O19 158° | 4.80
5: C1-O2-C3-O4 4°; O2-C3-C5-C6 118°; C5-C6-C7-C8 136°; C10-C11-P12-C13 -178°; C16-N17-C18-O19 -17° | 5.13